## Computed isomers (isolated molecules, 298.15 K)

### C4H11OPS (±0.7 kJ/mol)

isomer               ΔH relative to the lowest isomer listed (kJ/mol)
CC[P@@H]C[S@@](C)=O  0
CC[P@@H]C[S@](C)=O   0

### C7H7F6NO (±3 kJ/mol)

isomer                                    ΔH relative to the lowest isomer listed (kJ/mol)
O=C1C[C@@H](C(F)(F)F)CCN1C(F)(F)F         0
C=C[C@@H](N/C=C/C(F)(F)F)OC(F)(F)F        157
O/N=C/[C@]1(C(F)(F)F)C[C@@H](C(F)(F)F)C1  241

### C7H12ClO2P (±2 kJ/mol)

isomer                     ΔH relative to the lowest isomer listed (kJ/mol)
CP(C)/C(O)=C/C(=O)CCCl     0
CP(C)CC(=O)C(=O)CCCl       8
C=C[C@@H](OC(=O)CCl)P(C)C  40

### C5H9ClO3S (±0.8 kJ/mol)

isomer                        ΔH relative to the lowest isomer listed (kJ/mol)
CC(=O)O[C@@H](Cl)C[S@](C)=O   0
CC(=O)O[C@@H](Cl)C[S@@](C)=O  3

### C5H10BClO2 (±0.8 kJ/mol)

isomer                    ΔH relative to the lowest isomer listed (kJ/mol)
OB(O)[C@@H]1CC[C@H]1CCl   0
OB(O)[C@@H]1CC[C@@H]1CCl  9

### C8H16N2OS (±2 kJ/mol)

isomer                        ΔH relative to the lowest isomer listed (kJ/mol)
NC(=O)NC[C@@H]1CCCSCC1        0
CC(=O)N[C@@H](N)[C@H]1CCCSC1  3
CS[C@@H]1CCN(N(C)C)C(=O)C1    159

### C6H9ClS (±1.5 kJ/mol)

isomer                    ΔH relative to the lowest isomer listed (kJ/mol)
S=C(CCl)C1CCC1            0
C=CS[C@@H](C=C)CCl        1
S[C@@H]1C[C@@H]1/C=C/CCl  12
CS[C@@H]1C[C@H]1/C=C\Cl   15
C#CCC[C@@H](Cl)SC         40

### C6H8ClF3O (±0.9 kJ/mol)

isomer                          ΔH relative to the lowest isomer listed (kJ/mol)
FC(F)(F)[C@@H](Cl)CC[C@@H]1CO1  0
FC(F)(F)[C@@H](Cl)CC[C@H]1CO1   3